**Computed electron affinities of radicals (gas phase, 298.15 K, ±2 kJ/mol)**

radical: anion, electron affinity (kJ/mol)
C#CCOCC[NH]: C#CCOCC[NH-], 101.1
CSc1ccoc1C[NH]: CSc1ccoc1C[NH-], 125.1
CC(=O)COC(=O)[C](O)F: CC(=O)COC(=O)[C-](O)F, 161.5
CCC(C)(C)[CH]C=O: CCC(C)(C)[CH-]C=O, 183.9
C#CC(=CC=C)C(=O)[C]1CCC1: C#CC(=CC=C)C(=O)[C-]1CCC1, 187.0
C[CH]S(=O)(=O)NCC(C)=O: C[CH-]S(=O)(=O)NCC(C)=O, 199.7
C=C(C)C([CH]C=O)(OC)OC: C=C(C)C([CH-]C=O)(OC)OC, 209.2
CCS(=O)(=O)N[CH]C(C)=O: CCS(=O)(=O)N[CH-]C(C)=O, 218.8
[CH2]C(=O)COC(=O)C(O)F: [CH2-]C(=O)COC(=O)C(O)F, 237.0
[NH]c1nnn[nH]1: [NH-]c1nnn[nH]1, 253.3
[CH2]C(=O)CNS(=O)(=O)CC: [CH2-]C(=O)CNS(=O)(=O)CC, 266.3
CC(=O)[CH]OC(=O)C(O)F: CC(=O)[CH-]OC(=O)C(O)F, 268.5
NC1=NN=N[N]1: Nc1nnn[n-]1, 312.9
[C]#CCOCCN: [C-]#CCOCCN, 317.9
CCS(=O)(=O)[N]CC(C)=O: CCS(=O)(=O)[N-]CC(C)=O, 324.6
[C]#CC(=CC=C)C(=O)C1CCC1: [C-]#CC(=CC=C)C(=O)C1CCC1, 334.2
CC(=O)COC(=O)C([O])F: CC(=O)COC(=O)C([O-])F, 338.5
[C]#CC=COP(=O)(O)O: [C-]#CC=COP(=O)(O)O, 380.3
C#CC=COP([O])(=O)O: C#CC=COP(=O)([O-])O, 467.2